## Effects of one substituent, computed (isolated molecules, 298.15 K, ±0.6 kcal/mol)

### Bond dissociation enthalpy

substituent: molecule; product; bond dissociation enthalpy (kcal/mol)
- methyl: Cc1cccc2cc(C3CC3)[nH]c12; Cc1cccc2[c]c(C3CC3)[nH]c12 + [H]; 119.6
- methoxy: COc1cccc2cc(C3CC3)[nH]c12; COc1cccc2[c]c(C3CC3)[nH]c12 + [H]; 119.8
- ethynyl: C#Cc1cccc2cc(C3CC3)[nH]c12; C#Cc1cccc2[c]c(C3CC3)[nH]c12 + [H]; 119.8
- H: c1ccc2[nH]c(C3CC3)cc2c1; [c]1c(C2CC2)[nH]c2ccccc12 + [H]; 119.8
- hydroxy: Oc1cccc2cc(C3CC3)[nH]c12; Oc1cccc2[c]c(C3CC3)[nH]c12 + [H]; 119.8
- acetoxy: CC(=O)Oc1cccc2cc(C3CC3)[nH]c12; CC(=O)Oc1cccc2[c]c(C3CC3)[nH]c12 + [H]; 119.8
- formyl: O=Cc1cccc2cc(C3CC3)[nH]c12; O=Cc1cccc2[c]c(C3CC3)[nH]c12 + [H]; 119.9
- vinyl: C=Cc1cccc2cc(C3CC3)[nH]c12; C=Cc1cccc2[c]c(C3CC3)[nH]c12 + [H]; 119.9
- methoxycarbonyl: COC(=O)c1cccc2cc(C3CC3)[nH]c12; COC(=O)c1cccc2[c]c(C3CC3)[nH]c12 + [H]; 119.9
- carbamoyl: NC(=O)c1cccc2cc(C3CC3)[nH]c12; NC(=O)c1cccc2[c]c(C3CC3)[nH]c12 + [H]; 120.1
- chloro: Clc1cccc2cc(C3CC3)[nH]c12; Clc1cccc2[c]c(C3CC3)[nH]c12 + [H]; 120.1
- nitro: O=[N+]([O-])c1cccc2cc(C3CC3)[nH]c12; O=[N+]([O-])c1cccc2[c]c(C3CC3)[nH]c12 + [H]; 120.3

substituent: molecule; product; bond dissociation enthalpy (kcal/mol)
- aminomethyl: CS(=O)c1ccc(CN)cc1; CS(=O)c1[c]cc(CN)cc1 + [H]; 112.4
- dihydroxyboryl: CS(=O)c1ccc(B(O)O)cc1; CS(=O)c1[c]cc(B(O)O)cc1 + [H]; 112.4
- benzyl: CS(=O)c1ccc(Cc2ccccc2)cc1; CS(=O)c1[c]cc(Cc2ccccc2)cc1 + [H]; 112.5
- cyclopropyl: CS(=O)c1ccc(C2CC2)cc1; CS(=O)c1[c]cc(C2CC2)cc1 + [H]; 112.5
- methoxymethyl: COCc1ccc(S(C)=O)cc1; COCc1c[c]c(S(C)=O)cc1 + [H]; 112.5
- H: CS(=O)c1ccccc1; CS(=O)c1[c]cccc1 + [H]; 112.7
- cyano: CS(=O)c1ccc(C#N)cc1; CS(=O)c1[c]cc(C#N)cc1 + [H]; 113.3

### Proton affinity

substituent: molecule; product; proton affinity (kcal/mol)
- fluoro: CC(=O)Nc1cccc(C(=O)NCF)c1; CC(=O)Nc1cccc(C(=[OH+])NCF)c1; 213.6
- trifluoromethyl: CC(=O)Nc1cccc(C(=O)NCC(F)(F)F)c1; CC(=O)Nc1cccc(C(=[OH+])NCC(F)(F)F)c1; 214.1
- chloro: CC(=O)Nc1cccc(C(=O)NCCl)c1; CC(=O)Nc1cccc(C(=[OH+])NCCl)c1; 214.2
- bromo: CC(=O)Nc1cccc(C(=O)NCBr)c1; CC(=O)Nc1cccc(C(=[OH+])NCBr)c1; 214.3
- acetoxy: CC(=O)Nc1cccc(C(=O)NCOC(C)=O)c1; CC(=O)Nc1cccc(C(=[OH+])NCOC(C)=O)c1; 218.6
- carboxy: CC(=O)Nc1cccc(C(=O)NCC(=O)O)c1; CC(=O)Nc1cccc(C(=[OH+])NCC(=O)O)c1; 218.8
- methylthio: CSCNC(=O)c1cccc(NC(C)=O)c1; CSCNC(=[OH+])c1cccc(NC(C)=O)c1; 220.8
- vinyl: C=CCNC(=O)c1cccc(NC(C)=O)c1; C=CCNC(=[OH+])c1cccc(NC(C)=O)c1; 222.0
- ethyl: CCCNC(=O)c1cccc(NC(C)=O)c1; CCCNC(=[OH+])c1cccc(NC(C)=O)c1; 223.8
- amino: CC(=O)Nc1cccc(C(=O)NCN)c1; CC(=O)Nc1cccc(C(=[OH+])NCN)c1; 225.2
- aminomethyl: CC(=O)Nc1cccc(C(=O)NCCN)c1; CC(=O)Nc1cccc(C(=[OH+])NCCN)c1; 228.1
- acetamido: CC(=O)NCNC(=O)c1cccc(NC(C)=O)c1; CC(=O)NCNC(=[OH+])c1cccc(NC(C)=O)c1; 231.0